**Bonds broken and formed (calculated, gas phase, 298.15 K, bond dissociation enthalpies in kcal/mol, ±0.5 kcal/mol)**

FC1CN(Br)CCO1 + methane (C) → CC1CN(Br)CCO1 + hydrogen fluoride (F): ΔH -6.9 kcal/mol
  broken: C-F in FC1CN(Br)CCO1 114.7, C-H in methane (C) 104.7
  formed: C-C in CC1CN(Br)CCO1 90.0, F-H in hydrogen fluoride (F) 136.3

FN1CCOC(Cc2ccccc2)C1 + hydrogen chloride (Cl) → FN1CCOC(Cc2ccccc2Cl)C1 + hydrogen ([H][H]): ΔH 13.9 kcal/mol
  broken: C-H in FN1CCOC(Cc2ccccc2)C1 112.3, Cl-H in hydrogen chloride (Cl) 103.0
  formed: C-Cl in FN1CCOC(Cc2ccccc2Cl)C1 97.3, H-H in hydrogen ([H][H]) 104.1

FN1CCOC(S)C1 + hydrogen chloride (Cl) → SC1CN(Cl)CCO1 + hydrogen fluoride (F): ΔH -19.4 kcal/mol
  broken: N-F in FN1CCOC(S)C1 70.6, Cl-H in hydrogen chloride (Cl) 103.0
  formed: N-Cl in SC1CN(Cl)CCO1 56.7, F-H in hydrogen fluoride (F) 136.3